## Conformers (computed, gas phase, atoms numbered as in the SMILES, hydrogens last, ±0.1 kcal/mol)

### COc1ccc(COC(=O)/C=C\CN)cc1

{"conformer": "1", "shape": "C1-O2-C3-C4 179°; C5-C6-C7-O8 78°; C6-C7-O8-C9 83°; C7-O8-C9-O10 4°; O8-C9-C11-C12 171°", "delta_e_kcal_per_mol": 0.00}
{"conformer": "2", "shape": "C1-O2-C3-C4 0°; C5-C6-C7-O8 -98°; C6-C7-O8-C9 85°; C7-O8-C9-O10 3°; O8-C9-C11-C12 -172°", "delta_e_kcal_per_mol": 0.04}
{"conformer": "3", "shape": "C1-O2-C3-C4 -180°; C5-C6-C7-O8 93°; C6-C7-O8-C9 -86°; C7-O8-C9-O10 -3°; O8-C9-C11-C12 -169°", "delta_e_kcal_per_mol": 0.12}
{"conformer": "4", "shape": "C1-O2-C3-C4 0°; C5-C6-C7-O8 83°; C6-C7-O8-C9 84°; C7-O8-C9-O10 2°; O8-C9-C11-C12 170°", "delta_e_kcal_per_mol": 0.50}

### CP(C)/C=C/C(=O)OCC(F)F

{"conformer": "1", "shape": "C1-P2-C4-C5 -133°; C4-C5-C6-O7 -1°; C5-C6-O8-C9 -178°; C6-O8-C9-C10 -79°; O8-C9-C10-F11 -180°", "delta_e_kcal_per_mol": 0.00}
{"conformer": "2", "shape": "C1-P2-C4-C5 132°; C4-C5-C6-O7 0°; C5-C6-O8-C9 179°; C6-O8-C9-C10 -178°; O8-C9-C10-F11 68°", "delta_e_kcal_per_mol": 0.43}
{"conformer": "3", "shape": "C1-P2-C4-C5 129°; C4-C5-C6-O7 178°; C5-C6-O8-C9 -179°; C6-O8-C9-C10 -80°; O8-C9-C10-F11 -62°", "delta_e_kcal_per_mol": 0.48}
{"conformer": "4", "shape": "C1-P2-C4-C5 83°; C4-C5-C6-O7 -1°; C5-C6-O8-C9 178°; C6-O8-C9-C10 79°; O8-C9-C10-F11 178°", "delta_e_kcal_per_mol": 0.60}
{"conformer": "5", "shape": "C1-P2-C4-C5 79°; C4-C5-C6-O7 180°; C5-C6-O8-C9 178°; C6-O8-C9-C10 80°; O8-C9-C10-F11 179°", "delta_e_kcal_per_mol": 1.19}

### CP(C)/C=C/C(=O)OCC=O

{"conformer": "1", "shape": "C1-P2-C4-C5 -125°; C4-C5-C6-O7 -176°; C5-C6-O8-C9 -175°; C6-O8-C9-C10 75°; O8-C9-C10-O11 2°", "delta_e_kcal_per_mol": 0.00}
{"conformer": "2", "shape": "C1-P2-C4-C5 -133°; C4-C5-C6-O7 -1°; C5-C6-O8-C9 -176°; C6-O8-C9-C10 76°; O8-C9-C10-O11 0°", "delta_e_kcal_per_mol": 0.59}
{"conformer": "3", "shape": "C1-P2-C4-C5 -129°; C4-C5-C6-O7 180°; C5-C6-O8-C9 -178°; C6-O8-C9-C10 -70°; O8-C9-C10-O11 178°", "delta_e_kcal_per_mol": 1.23}
{"conformer": "4", "shape": "C1-P2-C4-C5 -128°; C4-C5-C6-O7 1°; C5-C6-O8-C9 -180°; C6-O8-C9-C10 176°; O8-C9-C10-O11 176°", "delta_e_kcal_per_mol": 1.40}

### CP(C)/C=C/C(=O)OCN

{"conformer": "1", "shape": "C1-P2-C4-C5 -125°; C4-C5-C6-O7 0°; C5-C6-O8-C9 180°; C6-O8-C9-N10 179°; O8-C9-N10-H21 -62°", "delta_e_kcal_per_mol": 0.00}
{"conformer": "2", "shape": "C1-P2-C4-C5 132°; C4-C5-C6-O7 0°; C5-C6-O8-C9 -180°; C6-O8-C9-N10 179°; O8-C9-N10-H21 -62°", "delta_e_kcal_per_mol": 0.90}
{"conformer": "3", "shape": "C1-P2-C4-C5 -129°; C4-C5-C6-O7 180°; C5-C6-O8-C9 -180°; C6-O8-C9-N10 179°; O8-C9-N10-H21 61°", "delta_e_kcal_per_mol": 1.56}

### CP(C)/C=C\C(=O)OCN

{"conformer": "1", "shape": "C1-P2-C4-C5 173°; C4-C5-C6-O7 -5°; C5-C6-O8-C9 -179°; C6-O8-C9-N10 179°; O8-C9-N10-H21 61°", "delta_e_kcal_per_mol": 0.00}
{"conformer": "2", "shape": "C1-P2-C4-C5 80°; C4-C5-C6-O7 167°; C5-C6-O8-C9 174°; C6-O8-C9-N10 -177°; O8-C9-N10-H21 -63°", "delta_e_kcal_per_mol": 1.38}

### CP(C)/C=C/C(=O)OCOc1ccccc1

{"conformer": "1", "shape": "C1-P2-C4-C5 -23°; C4-C5-C6-O7 0°; C5-C6-O8-C9 -175°; C6-O8-C9-O10 83°; O8-C9-O10-C11 74°", "delta_e_kcal_per_mol": 0.00}
{"conformer": "2", "shape": "C1-P2-C4-C5 -134°; C4-C5-C6-O7 -1°; C5-C6-O8-C9 -176°; C6-O8-C9-O10 83°; O8-C9-O10-C11 74°", "delta_e_kcal_per_mol": 1.02}
{"conformer": "3", "shape": "C1-P2-C4-C5 123°; C4-C5-C6-O7 -3°; C5-C6-O8-C9 -175°; C6-O8-C9-O10 82°; O8-C9-O10-C11 73°", "delta_e_kcal_per_mol": 1.05}
{"conformer": "4", "shape": "C1-P2-C4-C5 -124°; C4-C5-C6-O7 -169°; C5-C6-O8-C9 -170°; C6-O8-C9-O10 85°; O8-C9-O10-C11 71°", "delta_e_kcal_per_mol": 1.40}